Proton affinities, calculated (gas phase, 298.15 K, machine-learned potential, ±0.6 kcal/mol)

**NCc1nc(Cc2ccccc2)co1**

ion formed: atom | proton affinity (kcal/mol)
NCc1[nH+]c(Cc2ccccc2)co1: N | 228.5
[NH3+]Cc1nc(Cc2ccccc2)co1: N | 219.7

**C[Si](C)(C)NC(=O)c1ncc(Cl)o1**

C[Si](C)(C)NC(=[OH+])c1ncc(Cl)o1: O | 215.1
C[Si](C)(C)NC(=O)c1[nH+]cc(Cl)o1: N | 212.6